Reaction thermochemistry, calculated (gas phase, 298.15 K, from a machine-learned potential, ±2 kJ/mol)

| reaction | type | ΔH (kJ/mol) |
| --- | --- | --- |
| O=Cc1cnno1 + ClCl ⇌ O=Cc1onnc1Cl + Cl | chlorination of the aromatic ring | -97 |
| O=Cc1cnno1 + O ⇌ OC(O)c1cnno1 | hydration of the carbonyl group | -30 |
| O=Cc1cnno1 + [H][H] ⇌ OCc1cnno1 | hydrogenation of the C=O bond | -82 |
| O=Cc1cnno1 + O[N+](=O)[O-] ⇌ O=Cc1onnc1[N+](=O)[O-] + O | nitration of the aromatic ring with nitric acid | -73 |
| NC(=O)N1CCC(C2CC2)CC1 + ClCl ⇌ NC(=O)N1CCC(C2(Cl)CC2)CC1 + Cl | chlorination of a saturated carbon | -112 |
| NC(=O)N1CCC(C2CC2)CC1 + [H][H] ⇌ CCCC1CCN(C(N)=O)CC1 | opening of the three-membered ring with hydrogen | -150 |
| NC(=O)N1CCC(C2CC2)CC1 + [H][H] ⇌ CC(C)C1CCN(C(N)=O)CC1 | opening of the three-membered ring with hydrogen | -152 |
| NC(=O)N1CCC(C2CC2)CC1 + O ⇌ N + O=C(O)N1CCC(C2CC2)CC1 | hydrolysis of the C(=O)-N bond | -10 |
| CC(C)(N)CCN + C ⇌ CCC(C)(C)N + CN | exchange of groups with methane | 22 |
| CC(C)(N)CCN + ClCl ⇌ CC(C)(N)C(Cl)CN + Cl | chlorination of a saturated carbon | -131 |
| CC(C)(N)CCN + ClCl ⇌ CC(C)(N)CC(N)Cl + Cl | chlorination of a saturated carbon | -152 |
| CC(C)(N)CCN + C ⇌ CC(C)N + CCCN | exchange of groups with methane | 25 |